Proton affinities (computed, gas phase, 298.15 K, ±0.02 eV)

**OB(O)C1C=CC2=CC=CC21**

{"ion_formed": "OB([OH2+])C1C=CC2=CC=CC21", "atom": "O", "proton_affinity_ev": 8.376}

**OCC1C=CC2=CC=CC21**

{"ion_formed": "[OH2+]CC1C=CC2=CC=CC21", "atom": "O", "proton_affinity_ev": 8.729}

**SC1C=CC2=CC=CC21**

{"ion_formed": "[SH2+]C1C=CC2=CC=CC21", "atom": "S", "proton_affinity_ev": 8.570}